Binding of pairs of molecules (calculated, gas phase, best geometry found, against the relaxed molecules far apart, from a machine-learned potential, ±0.1 kcal/mol)

pair: energy gained on contact (kcal/mol) | closest contact
- hydrogen bromide, Br with nitrogen, N#N: 1.1 | H···N 2.48 Å
- C=CC[SiH2]CC with benzene, c1ccccc1: 3.8 | H···H 2.81 Å
- NC/C=C/CCl with hydrogen fluoride, F: 12.7 | N···H 1.67 Å

4
Br and N#N, energy gained on contact 1.1 kcal/mol
Br 2.3619 -0.8203 -0.6143
H 1.0428 -0.4401 -0.2691
N -2.1902 0.8484 0.5655
N -1.2146 0.4120 0.3180

16
NC/C=C/CCl and F, energy gained on contact 12.7 kcal/mol
N -0.9078 -1.2850 -0.8043
C -0.7493 0.1495 -1.0303
C 0.1649 0.8806 -0.0923
C 0.8558 0.3334 0.9064
C 1.7525 1.1202 1.7936
Cl 1.1810 1.0420 3.4943
H -1.2645 -1.4583 0.1274
H -0.0126 -1.7541 -0.8666
H -0.4029 0.2897 -2.0554
H -1.7402 0.6043 -0.9891
H 0.2493 1.9490 -0.2655
H 0.7860 -0.7269 1.1187
H 2.7641 0.7245 1.8058
H 1.7749 2.1689 1.5145
F -2.5146 -2.1554 -2.6824
H -1.9365 -1.8825 -1.9748